Effects of one substituent (calculated, isolated molecules, 298.15 K, ±0.6 kcal/mol)

Bond dissociation enthalpy

{"substituent": "tert-butyl", "molecule": "CC(=O)COC(=O)C(N)C(C)(C)C", "product": "CC(=O)CO[C]=O + CC(C)(C)[CH]N", "bond_dissociation_enthalpy_kcal_per_mol": 88.2}
{"substituent": "ethyl", "molecule": "CCC(N)C(=O)OCC(C)=O", "product": "CC[CH]N + CC(=O)CO[C]=O", "bond_dissociation_enthalpy_kcal_per_mol": 89.1}
{"substituent": "formyl", "molecule": "CC(=O)COC(=O)C(N)C=O", "product": "CC(=O)CO[C]=O + N[CH]C=O", "bond_dissociation_enthalpy_kcal_per_mol": 68.5}
{"substituent": "methylthio", "molecule": "CSC(N)C(=O)OCC(C)=O", "product": "CS[CH]N + CC(=O)CO[C]=O", "bond_dissociation_enthalpy_kcal_per_mol": 83.9}
{"substituent": "bromo", "molecule": "CC(=O)COC(=O)C(N)Br", "product": "CC(=O)CO[C]=O + N[CH]Br", "bond_dissociation_enthalpy_kcal_per_mol": 89.9}
{"substituent": "methoxycarbonyl", "molecule": "COC(=O)C(N)C(=O)OCC(C)=O", "product": "COC(=O)[CH]N + CC(=O)CO[C]=O", "bond_dissociation_enthalpy_kcal_per_mol": 73.1}
{"substituent": "carboxy", "molecule": "CC(=O)COC(=O)C(N)C(=O)O", "product": "CC(=O)CO[C]=O + N[CH]C(=O)O", "bond_dissociation_enthalpy_kcal_per_mol": 73.4}
{"substituent": "H", "molecule": "CC(=O)COC(=O)CN", "product": "CC(=O)CO[C]=O + [CH2]N", "bond_dissociation_enthalpy_kcal_per_mol": 87.7}
{"substituent": "hydroxy", "molecule": "CC(=O)COC(=O)C(N)O", "product": "CC(=O)CO[C]=O + N[CH]O", "bond_dissociation_enthalpy_kcal_per_mol": 89.4}
{"substituent": "vinyl", "molecule": "C=CC(N)C(=O)OCC(C)=O", "product": "C=C[CH]N + CC(=O)CO[C]=O", "bond_dissociation_enthalpy_kcal_per_mol": 72.7}
{"substituent": "methyl", "molecule": "CC(=O)COC(=O)C(C)N", "product": "CC(=O)CO[C]=O + C[CH]N", "bond_dissociation_enthalpy_kcal_per_mol": 88.4}
{"substituent": "isopropyl", "molecule": "CC(=O)COC(=O)C(N)C(C)C", "product": "CC(=O)CO[C]=O + CC(C)[CH]N", "bond_dissociation_enthalpy_kcal_per_mol": 89.2}
{"substituent": "aminomethyl", "molecule": "CC(=O)COC(=O)C(N)CN", "product": "CC(=O)CO[C]=O + N[CH]CN", "bond_dissociation_enthalpy_kcal_per_mol": 87.3}
{"substituent": "cyclopropyl", "molecule": "CC(=O)COC(=O)C(N)C1CC1", "product": "CC(=O)CO[C]=O + N[CH]C1CC1", "bond_dissociation_enthalpy_kcal_per_mol": 87.2}
{"substituent": "fluoro", "molecule": "CC(=O)COC(=O)C(N)F", "product": "CC(=O)CO[C]=O + N[CH]F", "bond_dissociation_enthalpy_kcal_per_mol": 91.0}
{"substituent": "methoxy", "molecule": "COC(N)C(=O)OCC(C)=O", "product": "CO[CH]N + CC(=O)CO[C]=O", "bond_dissociation_enthalpy_kcal_per_mol": 88.3}
{"substituent": "carbamoyl", "molecule": "CC(=O)COC(=O)C(N)C(N)=O", "product": "CC(=O)CO[C]=O + N[CH]C(N)=O", "bond_dissociation_enthalpy_kcal_per_mol": 78.6}
{"substituent": "cyano", "molecule": "CC(=O)COC(=O)C(N)C#N", "product": "CC(=O)CO[C]=O + N#C[CH]N", "bond_dissociation_enthalpy_kcal_per_mol": 74.6}
{"substituent": "chloro", "molecule": "CC(=O)COC(=O)C(N)Cl", "product": "CC(=O)CO[C]=O + N[CH]Cl", "bond_dissociation_enthalpy_kcal_per_mol": 88.4}
{"substituent": "ethynyl", "molecule": "C#CC(N)C(=O)OCC(C)=O", "product": "C#C[CH]N + CC(=O)CO[C]=O", "bond_dissociation_enthalpy_kcal_per_mol": 74.0}
{"substituent": "acetamido", "molecule": "CC(=O)COC(=O)C(N)NC(C)=O", "product": "CC(=O)CO[C]=O + CC(=O)N[CH]N", "bond_dissociation_enthalpy_kcal_per_mol": 86.8}
{"substituent": "trifluoromethyl", "molecule": "CC(=O)COC(=O)C(N)C(F)(F)F", "product": "CC(=O)CO[C]=O + N[CH]C(F)(F)F", "bond_dissociation_enthalpy_kcal_per_mol": 83.3}
{"substituent": "nitro", "molecule": "CC(=O)COC(=O)C(N)[N+](=O)[O-]", "product": "CC(=O)CO[C]=O + N[CH][N+](=O)[O-]", "bond_dissociation_enthalpy_kcal_per_mol": 74.9}
{"substituent": "acetoxy", "molecule": "CC(=O)COC(=O)C(N)OC(C)=O", "product": "CC(=O)CO[C]=O + CC(=O)O[CH]N", "bond_dissociation_enthalpy_kcal_per_mol": 88.9}
{"substituent": "methylsulfonyl", "molecule": "CC(=O)COC(=O)C(N)S(C)(=O)=O", "product": "CC(=O)CO[C]=O + CS(=O)(=O)[CH]N", "bond_dissociation_enthalpy_kcal_per_mol": 82.4}
{"substituent": "benzyl", "molecule": "CC(=O)COC(=O)C(N)Cc1ccccc1", "product": "CC(=O)CO[C]=O + N[CH]Cc1ccccc1", "bond_dissociation_enthalpy_kcal_per_mol": 88.6}
{"substituent": "hydroxymethyl", "molecule": "CC(=O)COC(=O)C(N)CO", "product": "CC(=O)CO[C]=O + N[CH]CO", "bond_dissociation_enthalpy_kcal_per_mol": 90.2}
{"substituent": "amino", "molecule": "CC(=O)COC(=O)C(N)N", "product": "CC(=O)CO[C]=O + N[CH]N", "bond_dissociation_enthalpy_kcal_per_mol": 86.7}
{"substituent": "mercapto", "molecule": "CC(=O)COC(=O)C(N)S", "product": "CC(=O)CO[C]=O + N[CH]S", "bond_dissociation_enthalpy_kcal_per_mol": 83.0}
{"substituent": "phenyl", "molecule": "CC(=O)COC(=O)C(N)c1ccccc1", "product": "CC(=O)CO[C]=O + N[CH]c1ccccc1", "bond_dissociation_enthalpy_kcal_per_mol": 76.1}
{"substituent": "dimethylamino", "molecule": "CC(=O)COC(=O)C(N)N(C)C", "product": "CC(=O)CO[C]=O + CN(C)[CH]N", "bond_dissociation_enthalpy_kcal_per_mol": 85.6}

Deprotonation enthalpy

{"substituent": "trifluoromethyl", "molecule": "CC(=O)OCNC(=O)C(N)C(F)(F)F", "product": "CC(=O)OC[N-]C(=O)C(N)C(F)(F)F", "deprotonation_enthalpy_kcal_per_mol": 343.1}
{"substituent": "methyl", "molecule": "CC(=O)OCNC(=O)C(C)N", "product": "CC(=O)OC[N-]C(=O)C(C)N", "deprotonation_enthalpy_kcal_per_mol": 351.2}
{"substituent": "dimethylamino", "molecule": "CC(=O)OCNC(=O)C(N)N(C)C", "product": "CC(=O)OC[N-]C(=O)C(N)N(C)C", "deprotonation_enthalpy_kcal_per_mol": 351.0}
{"substituent": "acetyl", "molecule": "CC(=O)OCNC(=O)C(N)C(C)=O", "product": "CC(=O)OC[N-]C(=O)C(N)C(C)=O", "deprotonation_enthalpy_kcal_per_mol": 342.8}
{"substituent": "chloro", "molecule": "CC(=O)OCNC(=O)C(N)Cl", "product": "CC(=O)OC[N-]C(=O)C(N)Cl", "deprotonation_enthalpy_kcal_per_mol": 343.8}
{"substituent": "aminomethyl", "molecule": "CC(=O)OCNC(=O)C(N)CN", "product": "CC(=O)OC[N-]C(=O)C(N)CN", "deprotonation_enthalpy_kcal_per_mol": 349.5}
{"substituent": "vinyl", "molecule": "C=CC(N)C(=O)NCOC(C)=O", "product": "C=CC(N)C(=O)[N-]COC(C)=O", "deprotonation_enthalpy_kcal_per_mol": 350.0}
{"substituent": "amino", "molecule": "CC(=O)OCNC(=O)C(N)N", "product": "CC(=O)OC[N-]C(=O)C(N)N", "deprotonation_enthalpy_kcal_per_mol": 350.5}
{"substituent": "hydroxymethyl", "molecule": "CC(=O)OCNC(=O)C(N)CO", "product": "CC(=O)OC[N-]C(=O)C(N)CO", "deprotonation_enthalpy_kcal_per_mol": 343.3}
{"substituent": "H", "molecule": "CC(=O)OCNC(=O)CN", "product": "CC(=O)OC[N-]C(=O)CN", "deprotonation_enthalpy_kcal_per_mol": 351.6}
{"substituent": "isopropyl", "molecule": "CC(=O)OCNC(=O)C(N)C(C)C", "product": "CC(=O)OC[N-]C(=O)C(N)C(C)C", "deprotonation_enthalpy_kcal_per_mol": 350.1}
{"substituent": "fluoro", "molecule": "CC(=O)OCNC(=O)C(N)F", "product": "CC(=O)OC[N-]C(=O)C(N)F", "deprotonation_enthalpy_kcal_per_mol": 350.7}
{"substituent": "methoxy", "molecule": "COC(N)C(=O)NCOC(C)=O", "product": "COC(N)C(=O)[N-]COC(C)=O", "deprotonation_enthalpy_kcal_per_mol": 350.5}
{"substituent": "formyl", "molecule": "CC(=O)OCNC(=O)C(N)C=O", "product": "CC(=O)OC[N-]C(=O)C(N)C=O", "deprotonation_enthalpy_kcal_per_mol": 344.4}
{"substituent": "acetamido", "molecule": "CC(=O)NC(N)C(=O)NCOC(C)=O", "product": "CC(=O)NC(N)C(=O)[N-]COC(C)=O", "deprotonation_enthalpy_kcal_per_mol": 347.2}
{"substituent": "hydroxy", "molecule": "CC(=O)OCNC(=O)C(N)O", "product": "CC(=O)OC[N-]C(=O)C(N)O", "deprotonation_enthalpy_kcal_per_mol": 346.5}
{"substituent": "benzyl", "molecule": "CC(=O)OCNC(=O)C(N)Cc1ccccc1", "product": "CC(=O)OC[N-]C(=O)C(N)Cc1ccccc1", "deprotonation_enthalpy_kcal_per_mol": 348.5}
{"substituent": "carbamoyl", "molecule": "CC(=O)OCNC(=O)C(N)C(N)=O", "product": "CC(=O)OC[N-]C(=O)C(N)C(N)=O", "deprotonation_enthalpy_kcal_per_mol": 341.3}
{"substituent": "mercapto", "molecule": "CC(=O)OCNC(=O)C(N)S", "product": "CC(=O)OC[N-]C(=O)C(N)S", "deprotonation_enthalpy_kcal_per_mol": 347.8}
{"substituent": "methylsulfonyl", "molecule": "CC(=O)OCNC(=O)C(N)S(C)(=O)=O", "product": "CC(=O)OC[N-]C(=O)C(N)S(C)(=O)=O", "deprotonation_enthalpy_kcal_per_mol": 336.8}
{"substituent": "cyano", "molecule": "CC(=O)OCNC(=O)C(N)C#N", "product": "CC(=O)OC[N-]C(=O)C(N)C#N", "deprotonation_enthalpy_kcal_per_mol": 339.7}
{"substituent": "ethyl", "molecule": "CCC(N)C(=O)NCOC(C)=O", "product": "CCC(N)C(=O)[N-]COC(C)=O", "deprotonation_enthalpy_kcal_per_mol": 350.7}
{"substituent": "cyclopropyl", "molecule": "CC(=O)OCNC(=O)C(N)C1CC1", "product": "CC(=O)OC[N-]C(=O)C(N)C1CC1", "deprotonation_enthalpy_kcal_per_mol": 350.7}
{"substituent": "bromo", "molecule": "CC(=O)OCNC(=O)C(N)Br", "product": "CC(=O)OC[N-]C(=O)C(N)Br", "deprotonation_enthalpy_kcal_per_mol": 342.8}
{"substituent": "methylthio", "molecule": "CSC(N)C(=O)NCOC(C)=O", "product": "CSC(N)C(=O)[N-]COC(C)=O", "deprotonation_enthalpy_kcal_per_mol": 348.2}
{"substituent": "4-chlorophenyl", "molecule": "CC(=O)OCNC(=O)C(N)c1ccc(Cl)cc1", "product": "CC(=O)OC[N-]C(=O)C(N)c1ccc(Cl)cc1", "deprotonation_enthalpy_kcal_per_mol": 344.5}
{"substituent": "carboxy", "molecule": "CC(=O)OCNC(=O)C(N)C(=O)O", "product": "CC(=O)OC[N-]C(=O)C(N)C(=O)O", "deprotonation_enthalpy_kcal_per_mol": 337.4}
{"substituent": "acetoxy", "molecule": "CC(=O)OCNC(=O)C(N)OC(C)=O", "product": "CC(=O)OC[N-]C(=O)C(N)OC(C)=O", "deprotonation_enthalpy_kcal_per_mol": 345.9}
{"substituent": "trifluoromethoxy", "molecule": "CC(=O)OCNC(=O)C(N)OC(F)(F)F", "product": "CC(=O)OC[N-]C(=O)C(N)OC(F)(F)F", "deprotonation_enthalpy_kcal_per_mol": 343.1}
{"substituent": "methoxycarbonyl", "molecule": "COC(=O)C(N)C(=O)NCOC(C)=O", "product": "COC(=O)C(N)C(=O)[N-]COC(C)=O", "deprotonation_enthalpy_kcal_per_mol": 348.1}
{"substituent": "nitro", "molecule": "CC(=O)OCNC(=O)C(N)[N+](=O)[O-]", "product": "CC(=O)OC[N-]C(=O)C(N)[N+](=O)[O-]", "deprotonation_enthalpy_kcal_per_mol": 340.8}
{"substituent": "phenyl", "molecule": "CC(=O)OCNC(=O)C(N)c1ccccc1", "product": "CC(=O)OC[N-]C(=O)C(N)c1ccccc1", "deprotonation_enthalpy_kcal_per_mol": 348.9}
{"substituent": "tert-butyl", "molecule": "CC(=O)OCNC(=O)C(N)C(C)(C)C", "product": "CC(=O)OC[N-]C(=O)C(N)C(C)(C)C", "deprotonation_enthalpy_kcal_per_mol": 349.1}
{"substituent": "ethynyl", "molecule": "C#CC(N)C(=O)NCOC(C)=O", "product": "C#CC(N)C(=O)[N-]COC(C)=O", "deprotonation_enthalpy_kcal_per_mol": 347.3}

Proton affinity

{"substituent": "hydroxy", "molecule": "C=C(C)CC(=O)CO", "product": "C=C(C)CC(=[OH+])CO", "proton_affinity_kcal_per_mol": 200.4}
{"substituent": "ethyl", "molecule": "C=C(C)CC(=O)CCC", "product": "C=C(C)CC(=[OH+])CCC", "proton_affinity_kcal_per_mol": 205.4}
{"substituent": "4-cyanophenyl", "molecule": "C=C(C)CC(=O)Cc1ccc(C#N)cc1", "product": "C=C(C)CC(=[OH+])Cc1ccc(C#N)cc1", "proton_affinity_kcal_per_mol": 200.2}
{"substituent": "H", "molecule": "C=C(C)CC(C)=O", "product": "C=C(C)CC(C)=[OH+]", "proton_affinity_kcal_per_mol": 203.0}
{"substituent": "2-hydroxyethyl", "molecule": "C=C(C)CC(=O)CCCO", "product": "C=C(C)CC(=[OH+])CCCO", "proton_affinity_kcal_per_mol": 216.3}
{"substituent": "trifluoromethoxy", "molecule": "C=C(C)CC(=O)COC(F)(F)F", "product": "C=C(C)CC(=[OH+])COC(F)(F)F", "proton_affinity_kcal_per_mol": 193.8}
{"substituent": "4-aminophenyl", "molecule": "C=C(C)CC(=O)Cc1ccc(N)cc1", "product": "C=C(C)CC(=[OH+])Cc1ccc(N)cc1", "proton_affinity_kcal_per_mol": 213.0}